A distorted molecule: calculated positions (Å) and forces (eV/Å, ±0.009); atoms in the order of the SMILES, hydrogens last

C[C@H]1C=CCCC1

Energy above the relaxed shape: 0.504 eV

atom  x (Å)   y (Å)   z (Å)   Fx (eV/Å)  Fy (eV/Å)  Fz (eV/Å)
C1    1.280   -0.441  -1.906  -0.017     -0.002     -0.016
C2    0.092   -0.405  -0.952  -0.008     0.005      -0.031
C3    0.337   -1.297  0.234   -0.002     0.017      -0.012
C4    0.045   -0.963  1.494   0.095      0.162      0.135
C5    -0.621  0.329   1.870   2.081      1.801      1.334
C6    -1.212  1.029   0.652   0.221      0.146      0.080
C7    -0.212  1.020   -0.498  -0.008     -0.017     0.013
H8    2.181   -0.088  -1.403  0.021      0.006      0.008
H9    1.469   -1.453  -2.265  0.000      0.001      0.002
H10   1.104   0.199   -2.772  -0.003     -0.006     0.006
H11   -0.783  -0.788  -1.492  0.012      0.000      0.012
H12   0.798   -2.259  0.036   -0.024     0.000      0.005
H13   0.291   -1.651  2.294   -0.015     0.022      -0.006
H14   -1.398  0.135   2.614   0.178      0.147      0.081
H15   0.253   1.114   2.457   -2.490     -2.240     -1.641
H16   -2.120  0.507   0.340   -0.003     -0.043     0.035
H17   -1.499  2.050   0.906   -0.017     -0.012     -0.005
H18   -0.581  1.604   -1.342  -0.007     0.006      -0.009
H19   0.721   1.487   -0.166  -0.015     0.004      0.011